**Calculated reaction energies (isolated molecules, 298.15 K, machine-learned potential, ±0.7 kcal/mol)**

reaction: ΔH (kcal/mol)
C=COCC(=C)NC(C)=O + water, O ⇌ C=C(COCCO)NC(C)=O: -7.0
C=COCC(=C)NC(C)=O + hydrogen bromide, Br ⇌ C=C(COC(C)Br)NC(C)=O: -19.8
C=COCC(=C)O + methane, C ⇌ vinyl alcohol, C=CO + C=COCC: 5.2
C=COCC(=C)O + water, O ⇌ C=COCC(C)(O)O: -18.3
C=COCC(=C)OC(C)=O + bromine, BrBr ⇌ C=C(COC(Br)CBr)OC(C)=O: -29.0
C=COCC(=C)OC(C)=O + 1,3-butadiene, C=CC=C ⇌ C=C(COC1CC=CCC1)OC(C)=O: -38.3
C=COCC(=C)OC(F)(F)F + 1,3-butadiene, C=CC=C ⇌ C=C(COC1CC=CCC1)OC(F)(F)F: -37.6
C=COCC(=C)OC(F)(F)F + 1,3-butadiene, C=CC=C ⇌ C=COCC1(OC(F)(F)F)CC=CCC1: -40.9